Calculated geometry and vibrations (isolated molecules, Å, at the energy minimum)

C/N=C(\CC1CCC1)[S@@](C)=O, C8H15NOS:

Vibrational wavenumbers, cm⁻¹: 49, 54, 66, 109, 133, 159, 174, 190, 220, 274, 309, 326, 365, 381, 404, 454, 554, 639, 694, 746, 775, 805, 875, 911, 941, 950, 956, 973, 977, 993, 1059, 1082, 1106, 1122, 1130, 1142, 1185, 1201, 1233, 1261, 1265, 1272, 1278, 1304, 1320, 1340, 1395, 1435, 1459, 1470, 1476, 1486, 1494, 1497, 1512, 1522, 1713, 3029, 3040, 3047, 3052, 3055, 3059, 3069, 3098, 3105, 3115, 3117, 3123, 3135, 3161, 3172
Zero-point energy: 139.5 kcal/mol
Entropy at 298.15 K (vibrations below 60 cm^-1 counted as 60): 470.9 J/(mol K)
Rotational constants (GHz): 1.220, 0.716, 0.552

26
C/N=C(\CC1CCC1)[S@@](C)=O C8H15NOS
O -1.045 -2.637 -0.765
H 0.972 -1.476 -0.846
H 2.250 1.706 -1.905
H 0.586 1.222 2.879
H -1.479 1.241 -0.734
C 0.178 -1.112 1.080
C 1.109 0.277 2.738
H -0.018 2.763 -2.067
C 0.705 0.637 -0.632
N 0.153 -0.716 2.280
C 1.367 1.072 -1.958
C 1.074 -0.725 -0.062
C 0.023 1.716 -2.363
C -0.670 0.811 -1.321
H -2.413 -1.071 2.109
H 1.948 0.438 2.060
H 2.112 -0.724 0.279
H 1.486 -0.034 3.710
H -0.290 1.626 -3.400
H -0.998 -0.133 -1.758
H 1.585 0.201 -2.577
H -2.547 -0.593 0.379
H 0.839 1.415 0.122
C -2.503 -1.420 1.083
H -3.367 -2.069 0.965
S -1.055 -2.417 0.704

C/N=C(\F)Cc1ccc(C#N)cc1, C10H9FN2:

Vibrational wavenumbers, cm⁻¹: 14, 36, 52, 74, 116, 144, 226, 253, 270, 320, 397, 407, 423, 469, 548, 555, 592, 656, 681, 716, 772, 820, 841, 856, 879, 933, 977, 992, 1042, 1056, 1127, 1136, 1143, 1196, 1200, 1218, 1230, 1251, 1317, 1339, 1357, 1445, 1447, 1478, 1508, 1509, 1548, 1615, 1661, 1797, 2281, 3050, 3072, 3128, 3134, 3139, 3185, 3189, 3211, 3212
Zero-point energy: 106.1 kcal/mol
Entropy at 298.15 K (vibrations below 60 cm^-1 counted as 60): 463.5 J/(mol K)
Rotational constants (GHz): 2.125, 0.356, 0.340

22
C/N=C(\F)Cc1ccc(C#N)cc1 C10H9FN2
H -1.141 1.054 -1.192
C -0.608 1.204 -0.263
H 2.281 -0.418 -0.999
H -1.933 -3.152 -2.078
H -0.576 -3.858 -1.177
C -0.477 2.175 1.934
N -1.506 3.647 3.804
H 1.084 0.209 -2.144
C -1.048 2.989 2.968
C -0.853 -3.286 -2.059
N -0.232 -1.974 -2.133
C 0.765 1.573 2.129
C 1.313 0.789 1.123
H -0.579 -3.842 -2.953
C 0.539 -1.592 -1.228
F 0.846 -2.347 -0.139
C -1.167 1.989 0.734
H 2.275 0.319 1.274
H 1.291 1.720 3.061
C 0.636 0.601 -0.079
C 1.217 -0.262 -1.173
H -2.129 2.459 0.591

CN(C)[C@@H]1C[C@@H](/C=N/O)S[C@]1(C(F)(F)F)S(=O)(=O)NC1(CO)CC1, C12H20F3N3O4S2:

Vibrational wavenumbers, cm⁻¹: 29, 35, 40, 50, 71, 76, 90, 110, 122, 127, 141, 155, 163, 176, 194, 207, 218, 238, 249, 259, 273, 277, 289, 310, 315, 328, 330, 343, 371, 381, 397, 411, 422, 453, 457, 473, 510, 522, 543, 549, 564, 580, 614, 617, 664, 723, 734, 757, 777, 792, 850, 882, 900, 932, 937, 944, 949, 966, 977, 992, 996, 1015, 1043, 1054, 1058, 1061, 1079, 1085, 1091, 1114, 1121, 1131, 1179, 1188, 1191, 1194, 1199, 1222, 1228, 1232, 1268, 1277, 1290, 1300, 1310, 1320, 1340, 1354, 1362, 1382, 1406, 1417, 1425, 1432, 1448, 1450, 1465, 1480, 1485, 1505, 1507, 1508, 1515, 1520, 1529, 1694, 2969, 2984, 3031, 3043, 3069, 3092, 3097, 3098, 3107, 3128, 3142, 3150, 3150, 3154, 3171, 3241, 3253, 3408, 3791, 3838
Zero-point energy: 214.8 kcal/mol
Entropy at 298.15 K (vibrations below 60 cm^-1 counted as 60): 695.6 J/(mol K)
Rotational constants (GHz): 0.389, 0.150, 0.142

44
CN(C)[C@@H]1C[C@@H](/C=N/O)S[C@]1(C(F)(F)F)S(=O)(=O)NC1(CO)CC1 C12H20F3N3O4S2
O -0.615 -2.497 1.343
C -1.390 -0.175 3.033
H -3.119 0.450 0.979
C 0.006 -0.126 -2.537
C -1.256 1.945 -1.132
H -0.558 0.831 1.394
S 0.843 -2.383 -1.406
C 0.768 -0.931 -0.313
O 3.575 -1.360 -5.144
H 3.612 -1.769 -6.012
S -0.708 -1.221 0.718
C -2.878 -0.210 2.770
H -1.133 2.371 -2.136
C 0.635 0.339 -1.225
C -0.853 0.558 4.225
C 0.719 -1.407 -2.948
F 2.200 -1.875 1.348
O -3.279 0.800 1.861
H -3.410 -0.041 3.706
N 0.009 1.488 -0.559
C 2.063 -0.853 0.515
H -1.572 1.055 4.859
F 2.144 0.275 1.228
C 2.064 -1.191 -3.555
H -1.560 -1.475 4.805
H 0.097 -1.447 4.037
H -1.658 2.721 -0.483
N -0.543 -0.077 1.862
C -0.846 -0.947 4.190
H 0.107 0.637 -3.308
N 2.274 -1.650 -4.724
H -1.974 1.134 -1.173
H 0.467 3.408 0.119
H 2.847 -0.671 -3.008
H 1.849 2.316 0.025
C 0.930 2.618 -0.469
F 3.126 -0.849 -0.302
H 0.094 1.061 4.106
H 1.668 0.617 -1.449
H -3.161 -1.196 2.393
O -1.830 -0.962 -0.145
H -1.048 -0.348 -2.389
H 0.117 -1.989 -3.642
H 1.175 3.028 -1.459

CN(C)[C@@H]1C[C@@H](/C=N\O)S[C@@]1(C(F)(F)F)S(=O)(=O)NC1(CO)CC1, C12H20F3N3O4S2:

Vibrational wavenumbers, cm⁻¹: 15, 22, 30, 41, 55, 83, 89, 103, 115, 132, 137, 162, 168, 171, 201, 222, 228, 235, 244, 253, 281, 283, 301, 310, 324, 328, 335, 340, 373, 384, 390, 399, 412, 438, 447, 476, 521, 532, 546, 552, 567, 602, 641, 647, 670, 720, 750, 776, 780, 789, 813, 870, 894, 903, 921, 932, 937, 944, 961, 978, 990, 1014, 1030, 1054, 1058, 1066, 1078, 1081, 1090, 1106, 1124, 1127, 1176, 1188, 1192, 1198, 1216, 1219, 1231, 1236, 1264, 1279, 1287, 1312, 1320, 1322, 1334, 1354, 1361, 1368, 1405, 1406, 1417, 1429, 1432, 1448, 1466, 1479, 1488, 1496, 1507, 1510, 1514, 1516, 1526, 1703, 2947, 2957, 3038, 3064, 3072, 3080, 3089, 3102, 3129, 3137, 3146, 3151, 3152, 3157, 3177, 3244, 3258, 3534, 3808, 3845
Zero-point energy: 214.8 kcal/mol
Entropy at 298.15 K (vibrations below 60 cm^-1 counted as 60): 695.9 J/(mol K)
Rotational constants (GHz): 0.288, 0.182, 0.141

44
CN(C)[C@@H]1C[C@@H](/C=N\O)S[C@@]1(C(F)(F)F)S(=O)(=O)NC1(CO)CC1 C12H20F3N3O4S2
C 3.103 2.493 1.901
H -0.145 1.965 1.529
C -0.108 -1.572 -0.948
H -0.966 -0.613 -3.310
F 1.127 0.506 -2.855
H -0.326 -1.924 -4.291
H 1.674 4.099 1.355
H 3.338 2.289 0.869
H 1.297 -3.680 -1.625
C 2.101 3.577 2.197
H 3.909 2.335 2.602
H 0.499 -2.183 -0.278
C -2.355 -0.420 -0.901
H -1.639 -1.849 0.536
C 0.485 -3.450 -2.312
F 1.962 1.559 -1.197
O 2.131 -0.450 1.229
C 1.547 1.555 3.748
C 1.731 2.133 2.365
N -4.602 0.268 -0.101
H 1.920 0.528 3.769
H 2.220 4.158 3.099
N 0.210 -2.024 -2.292
S -1.142 0.960 -0.951
C 1.492 0.366 -1.585
N 0.802 1.643 1.365
C -0.757 -1.679 -3.322
H -0.390 -4.061 -2.043
H -2.036 -2.554 -1.029
H 0.794 -3.733 -3.316
H 2.127 2.141 4.461
H -5.803 0.624 -1.473
O -0.264 -0.583 1.819
C -3.399 -0.094 0.117
H -3.127 -0.156 1.164
C 0.312 -0.085 -0.692
F 2.501 -0.493 -1.532
H -2.803 -0.483 -1.886
H -1.703 -2.232 -3.226
O -4.883 0.351 -1.473
O 0.192 1.605 4.160
H -0.243 0.820 3.815
S 0.800 0.036 1.076
C -1.583 -1.693 -0.537

CN(C)[C@@H]1C[C@H](/C=N/O)S[C@@]1(C(F)(F)F)S(=O)(=O)NC1(CO)CC1, C12H20F3N3O4S2:

Vibrational wavenumbers, cm⁻¹: 19, 26, 40, 50, 62, 85, 98, 102, 122, 133, 145, 154, 167, 174, 193, 202, 219, 226, 243, 256, 259, 266, 283, 288, 304, 311, 320, 330, 338, 370, 389, 402, 416, 422, 444, 476, 483, 513, 525, 547, 557, 570, 592, 608, 644, 683, 733, 748, 776, 788, 847, 870, 886, 901, 937, 942, 945, 960, 980, 988, 1011, 1019, 1050, 1054, 1058, 1079, 1086, 1089, 1090, 1127, 1137, 1153, 1174, 1184, 1188, 1191, 1202, 1218, 1220, 1241, 1252, 1266, 1285, 1300, 1319, 1354, 1360, 1364, 1368, 1397, 1406, 1418, 1431, 1436, 1450, 1459, 1465, 1482, 1490, 1494, 1505, 1507, 1516, 1522, 1544, 1696, 3012, 3022, 3037, 3058, 3068, 3076, 3081, 3096, 3100, 3116, 3123, 3126, 3143, 3151, 3155, 3243, 3254, 3521, 3802, 3839
Zero-point energy: 214.5 kcal/mol
Entropy at 298.15 K (vibrations below 60 cm^-1 counted as 60): 702.5 J/(mol K)
Rotational constants (GHz): 0.283, 0.165, 0.135

44
CN(C)[C@@H]1C[C@H](/C=N/O)S[C@@]1(C(F)(F)F)S(=O)(=O)NC1(CO)CC1 C12H20F3N3O4S2
O -4.365 4.253 -1.684
C 4.433 1.169 -0.522
H 5.020 -0.874 0.155
H -1.811 -3.745 1.614
C -2.840 0.137 -0.332
H -1.595 -0.332 1.311
F -0.996 -1.033 -2.529
H -1.776 -3.258 -1.368
H -3.148 -3.665 -0.336
H 4.020 1.618 -1.412
H 1.780 1.805 0.283
S -0.661 1.530 -0.910
H 4.845 0.826 2.106
F 0.346 -2.260 -1.385
F 1.064 -0.461 -2.307
C -3.171 2.476 -1.193
H -0.992 -2.287 2.186
H 5.335 1.624 -0.142
C 3.461 0.643 0.492
C -1.235 -2.874 1.301
C -1.723 -0.695 0.289
H -0.298 -3.218 0.855
C -2.556 -2.837 -0.728
O 3.193 1.929 2.527
O 0.416 0.431 1.992
N 2.071 0.845 0.131
C -2.386 1.583 -0.300
N -3.653 3.552 -0.710
C 0.027 -0.999 -1.666
C 4.244 -0.314 -0.344
H 3.410 -0.133 2.487
C -0.368 -0.196 -0.420
H -4.667 5.029 -1.206
S 0.981 -0.171 0.815
H -3.211 -2.225 -1.341
H -2.394 1.985 0.712
H 2.286 1.719 2.767
H 3.702 -0.849 -1.108
C 3.766 0.760 1.967
H -3.027 -0.157 -1.365
H -3.317 2.204 -2.236
H -3.755 0.001 0.244
N -2.049 -2.082 0.400
O 1.593 -1.455 0.910

CC(C)(C)[C@@H]1CCN[C@@H]2C[C@@H](Cl)C[C@]21C(C)(C)[N+](=O)[O-], C15H27ClN2O2:

Vibrational wavenumbers, cm⁻¹: 35, 68, 96, 108, 120, 155, 158, 201, 215, 230, 242, 261, 279, 288, 293, 310, 315, 320, 329, 335, 358, 373, 384, 396, 403, 425, 443, 453, 469, 485, 506, 528, 539, 554, 588, 634, 643, 695, 746, 766, 783, 845, 860, 870, 887, 896, 914, 940, 950, 953, 956, 960, 961, 988, 1014, 1029, 1030, 1037, 1053, 1067, 1086, 1098, 1120, 1137, 1164, 1180, 1197, 1201, 1219, 1222, 1237, 1246, 1251, 1258, 1275, 1289, 1298, 1318, 1333, 1340, 1351, 1365, 1380, 1387, 1400, 1403, 1404, 1407, 1425, 1433, 1440, 1453, 1473, 1485, 1486, 1494, 1497, 1500, 1501, 1504, 1512, 1520, 1522, 1525, 1530, 1538, 1549, 1592, 2905, 2949, 2993, 3028, 3037, 3041, 3063, 3069, 3071, 3076, 3083, 3089, 3098, 3100, 3106, 3115, 3131, 3138, 3146, 3148, 3150, 3159, 3166, 3183, 3204, 3224, 3511
Zero-point energy: 262.0 kcal/mol
Entropy at 298.15 K (vibrations below 60 cm^-1 counted as 60): 577.5 J/(mol K)
Rotational constants (GHz): 0.391, 0.275, 0.258

47
CC(C)(C)[C@@H]1CCN[C@@H]2C[C@@H](Cl)C[C@]21C(C)(C)[N+](=O)[O-] C15H27ClN2O2
C 2.119 1.917 -1.960
H 2.684 0.716 1.210
H 0.264 -0.147 3.388
H -0.817 0.887 2.443
N -2.410 0.947 0.454
H 2.271 2.382 0.760
H -3.417 1.014 0.372
C -1.799 2.187 -0.039
C 2.662 1.432 0.395
H 0.522 -2.326 -0.938
H 1.606 1.602 -2.870
H 1.788 2.924 -1.711
H -3.509 -1.306 -1.233
H 3.550 -0.248 -1.489
H 2.020 -0.775 -2.179
H -1.572 -3.280 -0.327
C -1.654 -2.422 -0.985
C -0.424 -0.469 -0.087
C -2.712 -1.413 -0.500
H -2.120 2.384 -1.072
H -1.547 -2.612 1.549
H -0.028 0.816 -1.665
H 3.186 1.970 -2.178
O 0.879 -2.970 1.165
H -2.189 -1.076 2.187
C -1.914 -0.119 -0.388
Cl -2.077 -3.129 -2.580
H -0.249 -1.238 -2.075
H 3.695 1.606 0.090
H -3.163 -1.729 0.435
C -1.309 -1.703 2.084
C -0.322 -1.662 -1.073
H 0.930 0.870 2.125
C 1.877 0.919 -0.815
H -2.131 3.021 0.579
N 1.032 -1.806 1.506
O 2.088 -1.355 1.920
H -0.975 -1.987 3.081
C 0.076 0.269 2.400
H 2.438 -1.181 -0.508
H -1.868 0.244 -1.428
H 0.100 2.960 -0.575
H 0.069 2.246 1.008
C 2.493 -0.406 -1.269
C 0.323 0.817 -0.627
C -0.272 2.105 -0.010
C -0.195 -0.876 1.432